**Reaction enthalpies from bond strengths, calculated (isolated molecules, 298.15 K, bond dissociation enthalpies in kJ/mol, machine-learned potential, ±2 kJ/mol)**

CC(S)C[N+](=O)[O-] + water, O -> CC(O)C[N+](=O)[O-] + hydrogen sulfide, S
Broken: C-S in CC(S)C[N+](=O)[O-] 306, O-H in water, O 496
Formed: C-O in CC(O)C[N+](=O)[O-] 403, S-H in hydrogen sulfide, S 380
ΔH = 802 - 783 = 19 kJ/mol

Nc1ccc(CNC(=O)CC(F)F)cc1 + hydrogen, [H][H] -> FCF + CC(=O)NCc1ccc(N)cc1
Broken: C-C in Nc1ccc(CNC(=O)CC(F)F)cc1 385, H-H in hydrogen, [H][H] 435
Formed: C-H in FCF 425, C-H in CC(=O)NCc1ccc(N)cc1 412
ΔH = 820 - 837 = -17 kJ/mol